Conformers of C=C(C)c1ccnc(-c2ccc(Cl)cc2)n1, computed (gas phase, atoms numbered as in the SMILES, hydrogens last, machine-learned potential, ±0.4 kJ/mol)

conformer: shape | ΔE (kJ/mol)
- 1: C1-C2-C4-C5 -180°; N7-C8-C9-C10 0° | 0.00
- 2: C1-C2-C4-C5 18°; N7-C8-C9-C10 -180° | 0.37